Calculated conformers of C=CN1C[C@H](CN)CC1=O (isolated molecules, atoms numbered as in the SMILES, hydrogens last, from a machine-learned potential, ±0.1 kcal/mol)

{"conformer": "1", "shape": "C1-C2-N3-C4 0°; C4-C5-C6-N7 65°; C5-C6-N7-H19 73°", "energy_above_the_lowest_kcal_per_mol": 0.00}
{"conformer": "2", "shape": "C1-C2-N3-C4 0°; C4-C5-C6-N7 59°; C5-C6-N7-H19 -173°", "energy_above_the_lowest_kcal_per_mol": 0.29}
{"conformer": "3", "shape": "C1-C2-N3-C4 0°; C4-C5-C6-N7 -178°; C5-C6-N7-H19 -72°", "energy_above_the_lowest_kcal_per_mol": 0.58}
{"conformer": "4", "shape": "C1-C2-N3-C4 0°; C4-C5-C6-N7 176°; C5-C6-N7-H19 -175°", "energy_above_the_lowest_kcal_per_mol": 0.88}
{"conformer": "5", "shape": "C1-C2-N3-C4 0°; C4-C5-C6-N7 66°; C5-C6-N7-H19 -80°", "energy_above_the_lowest_kcal_per_mol": 1.04}